Calculated reaction energies (isolated molecules, 298.15 K, ±0.7 kcal/mol)

| reaction | reaction enthalpy (kcal/mol) | Gibbs energy of reaction (kcal/mol) |
| --- | --- | --- |
| OB(O)Cc1ncns1 + O[N+](=O)[O-] = O=[N+]([O-])c1nsc(CB(O)O)n1 + O | -20.8 | -19.6 |
| OB(O)Cc1ncns1 + ClCl = OB(O)Cc1nc(Cl)ns1 + Cl | -30.5 | -30.0 |
| OB(O)Cc1ncns1 + ClCl = OB(O)C(Cl)c1ncns1 + Cl | -26.8 | -26.0 |
| OB(O)Cn1ncc(F)c1Br + ClCl = OB(O)Cn1nc(Cl)c(F)c1Br + Cl | -21.9 | -21.6 |
| OB(O)Cn1ncc(F)c1Br + O[N+](=O)[O-] = O=[N+]([O-])c1nn(CB(O)O)c(Br)c1F + O | -16.3 | -15.3 |
| OB(O)Cn1ncc(F)c1Br + ClCl = OB(O)C(Cl)n1ncc(F)c1Br + Cl | -21.8 | -21.1 |
| OB(O)Cn1ncc(F)c1Br + Cl = OB(O)Cn1ncc(F)c1Cl + Br | 1.5 | 1.5 |
| OB(O)N1CCC1 + ClCl = OB(O)N1CC(Cl)C1 + Cl | -30.1 | -29.2 |
| OB(O)N1CCC1 + ClCl = OB(O)N1CCC1Cl + Cl | -34.1 | -33.3 |